Computed isomers of C8H11ClO (gas phase, 298.15 K, machine-learned potential, ±0.009 eV)

isomer: enthalpy above the lowest of these (eV)
CC#C[C@@H](Cl)CC[C@@H]1CO1: 0.003
CC#C[C@@H](Cl)CC[C@H]1CO1: 0.000